**Computed reaction enthalpies from bond strengths (gas phase, 298.15 K, bond dissociation enthalpies in kJ/mol, ±2 kJ/mol)**

Brc1coc(Br)n1 + hydrogen, [H][H] -> hydrogen bromide, Br + Brc1cocn1: ΔH -77.0 kJ/mol
  broken: Br-C in Brc1coc(Br)n1 352.5, H-H in hydrogen, [H][H] 435.4
  formed: Br-H in hydrogen bromide, Br 364.7, C-H in Brc1cocn1 500.2

Brc1coc(Cc2ccccc2)n1 + hydrogen chloride, Cl -> Clc1coc(Cc2ccccc2)n1 + hydrogen bromide, Br: ΔH 4.0 kJ/mol
  broken: C-Br in Brc1coc(Cc2ccccc2)n1 357.6, Cl-H in hydrogen chloride, Cl 431.1
  formed: C-Cl in Clc1coc(Cc2ccccc2)n1 420.0, Br-H in hydrogen bromide, Br 364.7

Brc1ncco1 + water, O -> Oc1ncco1 + hydrogen bromide, Br: ΔH -26.1 kJ/mol
  broken: C-Br in Brc1ncco1 352.0, O-H in water, O 496.4
  formed: C-O in Oc1ncco1 509.8, Br-H in hydrogen bromide, Br 364.7

C#Cc1coc(Br)n1 + hydrogen, [H][H] -> Brc1ncco1 + acetylene, C#C: ΔH -15.5 kJ/mol
  broken: C-C in C#Cc1coc(Br)n1 606.1, H-H in hydrogen, [H][H] 435.4
  formed: C-H in Brc1ncco1 499.8, C-H in acetylene, C#C 557.2

C#Cc1coc(C(C)(C)C)n1 + hydrogen, [H][H] -> C#Cc1cocn1 + isobutane, CC(C)C: ΔH -4.9 kJ/mol
  broken: C-C in C#Cc1coc(C(C)(C)C)n1 463.5, H-H in hydrogen, [H][H] 435.4
  formed: C-H in C#Cc1cocn1 498.9, C-H in isobutane, CC(C)C 404.9

C#Cc1coc(C(F)(F)F)n1 + water, O -> C#Cc1coc(O)n1 + fluoroform, FC(F)F: ΔH 2.0 kJ/mol
  broken: C-C in C#Cc1coc(C(F)(F)F)n1 462.9, O-H in water, O 496.4
  formed: C-O in C#Cc1coc(O)n1 511.2, C-H in fluoroform, FC(F)F 446.1